Computed forces (eV/Å, ±0.009) and positions (Å), a distorted molecule. Atoms in the order of the SMILES, hydrogens last

# O=C[C@@H]1O[C@@H]1CCO

Energy above the relaxed shape: 2.18 eV

16
forces, positions
O 0.00 0.00 0.01 -1.18 1.41 -2.96
C 0.05 -0.03 0.00 -1.07 0.67 -2.02
C 0.10 0.00 -0.24 0.16 -0.12 -1.76
O -0.06 -0.01 0.22 0.01 -1.24 -0.88
C 0.08 0.76 -1.52 0.79 -0.13 -0.42
C 0.24 -0.17 -2.78 0.28 0.63 0.77
C -1.67 5.58 8.91 0.32 -0.45 1.74
O -0.14 -1.65 -2.20 -0.78 -1.23 1.95
H -0.01 0.01 0.00 -1.89 0.52 -1.29
H -0.04 -0.04 -0.03 0.79 -0.30 -2.63
H -0.03 0.01 0.03 1.85 -0.35 -0.41
H 0.03 -0.32 0.39 0.94 1.47 0.94
H 0.00 -0.14 0.17 -0.72 1.01 0.60
H 1.68 -1.32 -0.38 1.23 -0.75 2.13
H 1.11 -1.50 -2.44 0.06 0.33 2.89
H -1.33 -1.17 -0.12 -0.74 -1.65 1.09